Proton affinities, computed (gas phase, 298.15 K, ±0.6 kcal/mol)

**CN(C)N1CCOC(S)C1**

| ion formed | atom | proton affinity (kcal/mol) |
| --- | --- | --- |
| CN(C)[NH+]1CCOC(S)C1 | N | 223.8 |
| C[NH+](C)N1CCOC(S)C1 | N | 222.6 |
| CN(C)N1CCOC([SH2+])C1 | S | 191.6 |

**CCc1cccc(S(=O)(=O)NCC(N)=O)c1**

| ion formed | atom | proton affinity (kcal/mol) |
| --- | --- | --- |
| CCc1cccc(S(=O)(=O)NCC(N)=[OH+])c1 | O | 216.8 |